Computed conformers (gas phase, atoms numbered as in the SMILES, hydrogens last, machine-learned potential, ±0.4 kJ/mol)

O=C(C1CCC1)n1ccnc1C(F)(F)F:

conformer: shape | energy above the lowest (kJ/mol)
- 1: O1-C2-C3-C4 102°; O1-C2-N7-C8 -178°; N10-C11-C12-F13 118° | 0.0
- 2: O1-C2-C3-C4 -2°; O1-C2-N7-C8 176°; N10-C11-C12-F13 -117° | 1.4
- 3: O1-C2-C3-C4 -98°; O1-C2-N7-C8 20°; N10-C11-C12-F13 113° | 2.4
- 4: O1-C2-C3-C4 -41°; O1-C2-N7-C8 21°; N10-C11-C12-F13 104° | 3.0
- 5: O1-C2-C3-C4 0°; O1-C2-N7-C8 14°; N10-C11-C12-F13 117° | 3.3

O=C([C@@H]1CC[C@@]2(Br)CNC[C@@H]2C1)[C@H]1CNCCc2nonc21:

- 1: O1-C2-C3-C4 18°; O1-C2-C13-C14 -66°; C2 on C3 equatorial; Br7 on C6 axial; C8 on C6 equatorial; C10 on C11 equatorial | 0.0
- 2: O1-C2-C3-C4 -119°; O1-C2-C13-C14 -62°; C2 on C3 equatorial; Br7 on C6 axial; C8 on C6 equatorial; C10 on C11 equatorial; hydrogen bond N15-H···O1 2.21 Å | 0.8
- 3: O1-C2-C3-C4 53°; O1-C2-C13-C14 111°; C2 on C3 equatorial; Br7 on C6 axial; C8 on C6 equatorial; C10 on C11 equatorial | 1.5
- 4: O1-C2-C3-C4 17°; O1-C2-C13-C14 -68°; C2 on C3 equatorial; Br7 on C6 axial; C8 on C6 equatorial; C10 on C11 equatorial; hydrogen bond N15-H···O1 2.19 Å | 1.6
- 5: O1-C2-C3-C4 -2°; O1-C2-C13-C14 84°; C2 on C3 equatorial; Br7 on C6 axial; C8 on C6 equatorial; C10 on C11 equatorial | 4.8

O=C([C@@H]1CC[C@]2(Br)CNC[C@@H]2C1)[C@H]1CNCCc2nonc21:

- 1: O1-C2-C3-C4 84°; O1-C2-C13-C14 -14° | 0.0
- 2: O1-C2-C3-C4 54°; O1-C2-C13-C14 113° | 8.2
- 3: O1-C2-C3-C4 85°; O1-C2-C13-C14 -19°; C2 on C3 equatorial; Br7 on C6 equatorial; C8 on C6 axial; C10 on C11 equatorial | 11.0

O=C([C@@H]1CC[C@@H]2CCCC[C@H]2C1)n1nnc(B(O)O)n1:

- 1: O1-C2-C3-C4 98°; O1-C2-N13-N14 177°; N15-C16-B17-O18 0°; C16-B17-O18-H38 0°; C16-B17-O19-H39 0° | 0.0
- 2: O1-C2-C3-C4 18°; O1-C2-N13-N14 -175°; N15-C16-B17-O18 -1°; C16-B17-O18-H38 180°; C16-B17-O19-H39 0° | 2.2
- 3: O1-C2-C3-C4 100°; O1-C2-N13-N14 -7°; N15-C16-B17-O18 -1°; C16-B17-O18-H38 0°; C16-B17-O19-H39 0° | 4.0
- 4: O1-C2-C3-C4 108°; O1-C2-N13-N14 171°; N15-C16-B17-O18 -179°; C16-B17-O18-H38 0°; C16-B17-O19-H39 0° | 5.8
- 5: O1-C2-C3-C4 109°; O1-C2-N13-N14 168°; N15-C16-B17-O18 0°; C16-B17-O18-H38 0°; C16-B17-O19-H39 0° | 5.9